## Reaction thermochemistry, calculated (isolated molecules, 298.15 K, from a machine-learned potential, ±0.03 eV)

| reaction | ΔH (eV) | Gibbs energy of reaction (eV) |
| --- | --- | --- |
| Clc1cc(-c2ccccc2)ccn1 + ClCl -> Clc1cc(-c2ccccc2)cc(Cl)n1 + Cl | -1.300 | -1.259 |
| Clc1cc(-c2ccccc2)ccn1 + O[N+](=O)[O-] -> O=[N+]([O-])c1ccccc1-c1ccnc(Cl)c1 + O | -1.087 | -1.018 |
| c1nc2c(o1)CCCCN2 + ClCl -> ClC1CCc2ocnc2NC1 + Cl | -1.325 | -1.298 |
| c1nc2c(o1)CCCCN2 + O[N+](=O)[O-] -> O=[N+]([O-])c1nc2c(o1)CCCCN2 + O | -0.928 | -0.877 |
| C=CCC(O)C=COC + C -> C=CCC + COC=CCO | 0.298 | 0.206 |
| C=CCC(O)C=COC + ClCl -> C=CCC(O)(Cl)C=COC + Cl | -1.471 | -1.424 |
| CC(=O)c1nc(C(N)=O)c[nH]1 + O -> CC(O)(O)c1nc(C(N)=O)c[nH]1 | -0.045 | 0.467 |
| CC(=O)c1nc(C(N)=O)c[nH]1 + ClCl -> NC(=O)c1c[nH]c(C(=O)CCl)n1 + Cl | -1.010 | -0.975 |